## Computed enthalpies of isomers (gas phase, 298.15 K, ±1 kJ/mol)

### C12H12O

isomer: enthalpy above the lowest of these (kJ/mol)
CC#C/C=C\[C@@H](O)c1ccccc1: 0.0
CC#C/C=C/[C@@H](O)c1ccccc1: 2.5

### C15H28NO2PS

C=C[C@@]12CC[C@H](S(N)(=O)=O)C[C@@H]1[C@@H]2[P@@](C)CC(C)(C)C: 0.0
C=C[C@@]12CC[C@H](S(N)(=O)=O)C[C@@H]1[C@@H]2[P@](C)CC(C)(C)C: 0.0
C=C[C@@]12CC[C@@H](S(N)(=O)=O)C[C@H]1[C@@H]2[P@@](C)CC(C)(C)C: 111.3
C=C[C@@]12CC[C@@H](S(N)(=O)=O)C[C@H]1[C@@H]2[P@](C)CC(C)(C)C: 113.0

### C8H13N3O2

C#C[C@@H]1CCN[C@H](C(N)=O)[C@H]1NO: 0.0
C#C[C@@H]1CCN[C@@H](C(N)=O)[C@H]1NO: 1.9
C#C[C@@H]1CCN[C@@H](C(N)=O)[C@@H]1NO: 3.7
C#C[C@@H]1CCN[C@H](C(N)=O)[C@@H]1NO: 9.5

### C10H10O

O/C=C/C=C/c1ccccc1: 0.0
O/C=C\C=C\c1ccccc1: 1.5
O/C=C/C=C\c1ccccc1: 8.1
O/C=C\C=C/c1ccccc1: 9.2